Computed bond dissociation enthalpy by substituent (isolated molecules, 298.15 K, ±1.8 kJ/mol)

substituent	molecule	product	bond dissociation enthalpy (kJ/mol)
silyl	CC(=O)C(=O)C[SiH3]	[CH2]C(=O)C(=O)C[SiH3] + [H]	398
difluoromethyl	CC(=O)C(=O)CC(F)F	[CH2]C(=O)C(=O)CC(F)F + [H]	398
4-chlorophenyl	CC(=O)C(=O)Cc1ccc(Cl)cc1	[CH2]C(=O)C(=O)Cc1ccc(Cl)cc1 + [H]	398
2-thienyl	CC(=O)C(=O)Cc1cccs1	[CH2]C(=O)C(=O)Cc1cccs1 + [H]	398
4-nitrophenyl	CC(=O)C(=O)Cc1ccc([N+](=O)[O-])cc1	[CH2]C(=O)C(=O)Cc1ccc([N+](=O)[O-])cc1 + [H]	398